Computed enthalpies of isomers (isolated molecules, 298.15 K)

C11H11F3O3S (±1.2 kJ/mol)

isomer	ΔH relative to the lowest isomer listed (kJ/mol)
COC(=O)[C@@H]1Cc2ccsc2C[C@H]1OC(F)(F)F	0.6
COC(=O)[C@@H]1Cc2ccsc2C[C@@H]1OC(F)(F)F	0.0

C12H14ClNO (±1 kJ/mol)

isomer	ΔH relative to the lowest isomer listed (kJ/mol)
C=C[C@@H](Cl)N/C=C\c1ccc(OC)cc1	1.0
C=C[C@@H](Cl)N/C=C/c1ccc(OC)cc1	0.0

C9H19ClSi (±2 kJ/mol)

isomer	ΔH relative to the lowest isomer listed (kJ/mol)
C[Si](C)(C)CC[C@@H](Cl)C1CC1	103.9
C[Si](C)(C)C[C@@H](Cl)C1CCC1	92.1
C=C(C)CC[C@@H](Cl)[Si](C)(C)C	71.6
C[Si](C)(C)[C@H]1CC[C@H](Cl)CC1	0.0

C9H19NO2 (±0.9 kJ/mol)

isomer	ΔH relative to the lowest isomer listed (kJ/mol)
CC(C)(C)[C@@H]1CCCO[C@@H]1NO	2.6
CC(C)(C)[C@@H]1CCCO[C@H]1NO	0.0

C10H14F2N2 (±1 kJ/mol)

isomer	ΔH relative to the lowest isomer listed (kJ/mol)
CN[C@@H]1[C@@H]2C[C@H](C#N)C[C@@H](C(F)F)[C@H]21	116.6
CN[C@@H]1[C@H]2C[C@@H](C#N)C[C@@H](C(F)F)[C@@H]21	111.9
CN[C@@H]1[C@@H]2C[C@H](C#N)C[C@@H](C(F)F)[C@@H]21	1.9
CN[C@@H]1[C@@H]2C[C@H](C#N)C[C@H](C(F)F)[C@@H]21	0.0

C7H11FO2 (±0.8 kJ/mol)

isomer	ΔH relative to the lowest isomer listed (kJ/mol)
O=C1[C@@H](CO)CC[C@@H]1CF	0.2
O=C1[C@H](CF)CC[C@@H]1CO	0.0